**Proton affinities, calculated (isolated molecules, 298.15 K, ±0.6 kcal/mol)**

CC(C)(C)c1ccc2nc(S)[nH]c2c1

| ion formed | atom | proton affinity (kcal/mol) |
| --- | --- | --- |
| CC(C)(C)c1ccc2[nH+]c(S)[nH]c2c1 | N | 229.2 |
| CC(C)(C)c1ccc2nc([SH2+])[nH]c2c1 | S | 182.5 |

CC(C)(C)c1ccc2nc([N+](=O)[O-])[nH]c2c1

| ion formed | atom | proton affinity (kcal/mol) |
| --- | --- | --- |
| CC(C)(C)c1ccc2[nH+]c([N+](=O)[O-])[nH]c2c1 | N | 216.1 |

CC(C)(C)c1ccc2nc[nH]c2c1

| ion formed | atom | proton affinity (kcal/mol) |
| --- | --- | --- |
| CC(C)(C)c1ccc2[nH+]c[nH]c2c1 | N | 231.0 |

CC(C)(C)c1nc2ccc(C#N)cc2[nH]1

| ion formed | atom | proton affinity (kcal/mol) |
| --- | --- | --- |
| CC(C)(C)c1[nH]c2cc(C#N)ccc2[nH+]1 | N | 225.6 |
| CC(C)(C)c1nc2ccc(C#[NH+])cc2[nH]1 | N | 202.0 |